Reaction energies, computed (isolated molecules, 298.15 K, machine-learned potential, ±3 kJ/mol)

reaction: type; ΔH (kJ/mol)
- COC1CCCCC1N(C)C + chlorine, ClCl ⇌ COC1C(Cl)CCCC1N(C)C + hydrogen chloride, Cl: chlorination of a saturated carbon; -129
- COC1CCCCC1N(C)C + chlorine, ClCl ⇌ COC1CCCCC1(Cl)N(C)C + hydrogen chloride, Cl: chlorination of a saturated carbon; -149
- COC1CCCCC1NC(C)=O + chlorine, ClCl ⇌ COC1CCCC(Cl)C1NC(C)=O + hydrogen chloride, Cl: chlorination of a saturated carbon; -127
- COC1CCCCC1NC(C)=O + methane, C ⇌ ethane, CC + COC1CCCCC1NC=O: exchange of groups with methane; 37
- COC1CCCCC1NC(C)=O + chlorine, ClCl ⇌ COC1C(Cl)CCCC1NC(C)=O + hydrogen chloride, Cl: chlorination of a saturated carbon; -125
- COC1CCCCC1NC(C)=O + water, O ⇌ acetic acid, CC(=O)O + COC1CCCCC1N: hydrolysis of the C(=O)-N bond; 25
- COC1CCCCC1O + chlorine, ClCl ⇌ COC1(Cl)CCCCC1O + hydrogen chloride, Cl: chlorination of a saturated carbon; -146
- COC1CCCCC1O ⇌ COC1=CCCCC1 + water, O: loss of water; 34
- COC1CCCCC1O ⇌ COC1CCCCC1=O + hydrogen, [H][H]: loss of hydrogen from the alcohol; 76
- COC1CCCCC1O + chlorine, ClCl ⇌ OC1CCCCC1OCCl + hydrogen chloride, Cl: chlorination of a saturated carbon; -135
- COC1CCCCC1O ⇌ COC1C=CCCC1 + water, O: loss of water; 57